## Proton affinities, calculated (isolated molecules, 298.15 K, ±2 kJ/mol)

### CS(=O)(=O)C(N)C(=O)OCBr

| ion formed | atom | proton affinity (kJ/mol) |
| --- | --- | --- |
| CS(=O)(=O)C([NH3+])C(=O)OCBr | N | 868 |
| CS(=O)(=[OH+])C(N)C(=O)OCBr | O | 824 |
| CS(=O)(=O)C(N)C(=[OH+])OCBr | O | 819 |

### CS(=O)(=O)C(N)C(=O)NCC1CC1

| ion formed | atom | proton affinity (kJ/mol) |
| --- | --- | --- |
| CS(=O)(=O)C(N)C(=[OH+])NCC1CC1 | O | 903 |
| CS(=O)(=O)C([NH3+])C(=O)NCC1CC1 | N | 895 |

### COC(=O)c1ncc[nH]1

| ion formed | atom | proton affinity (kJ/mol) |
| --- | --- | --- |
| COC(=O)c1[nH]cc[nH+]1 | N | 938 |
| COC(=[OH+])c1ncc[nH]1 | O | 863 |
| C[OH+]C(=O)c1ncc[nH]1 | O | 791 |

### C#Cc1cccc(C#N)c1

| ion formed | atom | proton affinity (kJ/mol) |
| --- | --- | --- |
| C#Cc1cccc(C#[NH+])c1 | N | 807 |

### O=C1CCC1c1ccccc1

| ion formed | atom | proton affinity (kJ/mol) |
| --- | --- | --- |
| [OH+]=C1CCC1c1ccccc1 | O | 831 |

### CS(=O)(=O)CC=CC1CC1

| ion formed | atom | proton affinity (kJ/mol) |
| --- | --- | --- |
| CS(=O)(=[OH+])CC=CC1CC1 | O | 828 |

### CC(=O)c1ccc2ccc([N+](=O)[O-])nc2c1

| ion formed | atom | proton affinity (kJ/mol) |
| --- | --- | --- |
| CC(=O)c1ccc2ccc([N+](=O)[O-])[nH+]c2c1 | N | 887 |
| CC(=[OH+])c1ccc2ccc([N+](=O)[O-])nc2c1 | O | 832 |

### CC(=O)Nc1cccc(CCCl)c1

| ion formed | atom | proton affinity (kJ/mol) |
| --- | --- | --- |
| CC(=[OH+])Nc1cccc(CCCl)c1 | O | 915 |

### C#CCOC(=O)c1cccc(C)c1

| ion formed | atom | proton affinity (kJ/mol) |
| --- | --- | --- |
| C#CCOC(=[OH+])c1cccc(C)c1 | O | 854 |

### CC(C)(C)c1nc(C(F)(F)F)cs1

| ion formed | atom | proton affinity (kJ/mol) |
| --- | --- | --- |
| CC(C)(C)c1[nH+]c(C(F)(F)F)cs1 | N | 898 |

### CN(C)CNC(=O)CP(=O)(O)O

| ion formed | atom | proton affinity (kJ/mol) |
| --- | --- | --- |
| C[NH+](C)CNC(=O)CP(=O)(O)O | N | 978 |